Bond strengths (calculated, gas phase, 298.15 K, some bonds left out, ±0.5 kcal/mol)

CC(=O)C1NCCC2CCCCCC21

bond,radicals formed,bond dissociation enthalpy (kcal/mol)
C-C,[CH3] + O=[C]C1NCCC2CCCCCC21,85.3
C-C,C[C]=O + [CH]1NCCC2CCCCCC12,77.1
C-H,[CH2]C(=O)C1NCCC2CCCCCC21 + [H],96.5
C-H,CC(=O)[C]1NCCC2CCCCCC12 + [H],74.8
N-H,CC(=O)C1[N]CCC2CCCCCC21 + [H],95.5
C-H,CC(=O)C1N[CH]CC2CCCCCC21 + [H],92.2
C-H,CC(=O)C1NC[CH]C2CCCCCC21 + [H],99.7
C-H,CC(=O)C1NCC[C]2CCCCCC21 + [H],95.0
C-H,CC(=O)C1NCCC2[CH]CCCCC21 + [H],96.1
C-H,CC(=O)C1NCCC2C[CH]CCCC21 + [H],96.6
C-H,CC(=O)C1NCCC2CC[CH]CCC21 + [H],97.3
C-H,CC(=O)C1NCCC2CCC[CH]CC21 + [H],97.2
C-H,CC(=O)C1NCCC2CCCC[CH]C21 + [H],97.0
C-H,CC(=O)C1NCCC2CCCCC[C]21 + [H],96.3

CC(=O)C1OC1C(=O)Nc1ccccc1

bond,radicals formed,bond dissociation enthalpy (kcal/mol)
C-C,[CH3] + O=[C]C1OC1C(=O)Nc1ccccc1,87.4
C-C,C[C]=O + O=C(Nc1ccccc1)C1[CH]O1,88.6
C-C,CC(=O)C1[CH]O1 + O=[C]Nc1ccccc1,93.5
C-N,CC(=O)C1OC1[C]=O + [NH]c1ccccc1,88.1
C-N,CC(=O)C1OC1C([NH])=O + [c]1ccccc1,113.3
C-H,[CH2]C(=O)C1OC1C(=O)Nc1ccccc1 + [H],95.8
C-H,CC(=O)[C]1OC1C(=O)Nc1ccccc1 + [H],99.5
C-H,CC(=O)C1O[C]1C(=O)Nc1ccccc1 + [H],102.3
N-H,CC(=O)C1OC1C(=O)[N]c1ccccc1 + [H],99.8
C-H,CC(=O)C1OC1C(=O)Nc1[c]cccc1 + [H],113.3
C-H,CC(=O)C1OC1C(=O)Nc1c[c]ccc1 + [H],112.9
C-H,CC(=O)C1OC1C(=O)Nc1cc[c]cc1 + [H],113.5

CC(=O)C1OC1N(C)CN

bond,radicals formed,bond dissociation enthalpy (kcal/mol)
C-C,[CH3] + CN(CN)C1OC1[C]=O,86.9
C-C,C[C]=O + CN(CN)C1[CH]O1,85.2
C-N,CC(=O)C1[CH]O1 + C[N]CN,89.6
C-N,CC(=O)C1OC1[N]CN + [CH3],79.7
C-N,C[N]C1OC1C(C)=O + [CH2]N,76.1
C-N,[CH2]N(C)C1OC1C(C)=O + [NH2],82.9
C-H,[CH2]C(=O)C1OC1N(C)CN + [H],95.7
C-H,CC(=O)C1O[C]1N(C)CN + [H],98.6
C-H,[CH2]N(CN)C1OC1C(C)=O + [H],94.1
C-H,CC(=O)C1OC1N(C)[CH]N + [H],93.0
N-H,CC(=O)C1OC1N(C)C[NH] + [H],101.6

CC(=O)C1OCCCC1C(=O)NC1CCc2n[nH]cc21

bond,radicals formed,bond dissociation enthalpy (kcal/mol)
C-C,[CH3] + O=[C]C1OCCCC1C(=O)NC1CCc2n[nH]cc21,87.7
C-C,C[C]=O + O=C(NC1CCc2n[nH]cc21)C1[CH]OCCC1,82.2
C-C,CC(=O)C1[CH]CCCO1 + O=[C]NC1CCc2n[nH]cc21,89.6
C-N,CC(=O)C1OCCCC1[C]=O + [NH]C1CCc2n[nH]cc21,100.0
C-N,CC(=O)C1OCCCC1C([NH])=O + [CH]1CCc2n[nH]cc21,87.3
C-H,[CH2]C(=O)C1OCCCC1C(=O)NC1CCc2n[nH]cc21 + [H],97.3
C-H,CC(=O)C1O[CH]CCC1C(=O)NC1CCc2n[nH]cc21 + [H],98.4
C-H,CC(=O)C1OC[CH]CC1C(=O)NC1CCc2n[nH]cc21 + [H],101.0
C-H,CC(=O)C1OCC[CH]C1C(=O)NC1CCc2n[nH]cc21 + [H],100.7
C-H,CC(=O)C1OCCC[C]1C(=O)NC1CCc2n[nH]cc21 + [H],97.9
N-H,CC(=O)C1OCCCC1C(=O)[N]C1CCc2n[nH]cc21 + [H],108.5
C-H,CC(=O)C1OCCCC1C(=O)N[C]1CCc2n[nH]cc21 + [H],85.7
C-H,CC(=O)C1OCCCC1C(=O)NC1[CH]Cc2n[nH]cc21 + [H],98.9
C-H,CC(=O)C1OCCCC1C(=O)NC1C[CH]c2n[nH]cc21 + [H],89.9
N-H,CC(=O)C1OCCCC1C(=O)NC1CCC2=N[N]C=C21 + [H],108.0
C-H,CC(=O)C1OCCCC1C(=O)NC1CCc2n[nH][c]c21 + [H],120.9

CC(=O)C1SCC1OC(F)(F)F

bond,radicals formed,bond dissociation enthalpy (kcal/mol)
C-C,[CH3] + O=[C]C1SCC1OC(F)(F)F,86.0
C-C,C[C]=O + FC(F)(F)OC1[CH]SC1,77.3
C-O,CC(=O)C1[CH]CS1 + [O]C(F)(F)F,100.8
C-O,CC(=O)C1SCC1[O] + F[C](F)F,102.7
C-F,CC(=O)C1SCC1O[C](F)F + [F],128.0
C-H,[CH2]C(=O)C1SCC1OC(F)(F)F + [H],96.5
C-H,CC(=O)[C]1SCC1OC(F)(F)F + [H],85.3
C-H,CC(=O)C1S[CH]C1OC(F)(F)F + [H],94.6
C-H,CC(=O)C1SC[C]1OC(F)(F)F + [H],100.3

CC(=O)C1SCCC1C(=O)O

bond,radicals formed,bond dissociation enthalpy (kcal/mol)
C-C,[CH3] + O=[C]C1SCCC1C(=O)O,86.2
C-C,C[C]=O + O=C(O)C1[CH]SCC1,74.7
C-C,CC(=O)C1[CH]CCS1 + O=[C]O,91.1
C-O,CC(=O)C1SCCC1[C]=O + [OH],109.0
C-H,[CH2]C(=O)C1SCCC1C(=O)O + [H],96.5
C-H,CC(=O)[C]1SCCC1C(=O)O + [H],77.0
C-H,CC(=O)C1S[CH]CC1C(=O)O + [H],92.4
C-H,CC(=O)C1SC[CH]C1C(=O)O + [H],98.7
C-H,CC(=O)C1SCC[C]1C(=O)O + [H],92.5
O-H,CC(=O)C1SCCC1C([O])=O + [H],109.1

CC(=O)C1SCCC2SC21

bond,radicals formed,bond dissociation enthalpy (kcal/mol)
C-C,[CH3] + O=[C]C1SCCC2SC12,85.8
C-H,[CH2]C(=O)C1SCCC2SC21 + [H],96.5
C-H,CC(=O)[C]1SCCC2SC12 + [H],76.1
C-H,CC(=O)C1S[CH]CC2SC21 + [H],91.4
C-H,CC(=O)C1SCC[C]2SC21 + [H],98.0
C-H,CC(=O)C1SCCC2S[C]21 + [H],97.5